Reaction enthalpies from bond strengths, calculated (gas phase, 298.15 K, bond dissociation enthalpies in kJ/mol, from a machine-learned potential, ±2 kJ/mol)

CN(C)CC(=O)OCC1CC1 + hydrogen bromide (Br) → CN(C)CC(=O)OCBr + cyclopropane (C1CC1); broken C-C in CN(C)CC(=O)OCC1CC1 413.8, Br-H in hydrogen bromide (Br) 364.7; formed C-Br in CN(C)CC(=O)OCBr 285.2, C-H in cyclopropane (C1CC1) 454.7; ΔH 778.5 - 739.9 = 38.6 kJ/mol

CN(C)CC(=O)OCCl + methane (C) → COCCl + CN(C)CC=O; broken O-C in CN(C)CC(=O)OCCl 391.0, C-H in methane (C) 438.0; formed O-C in COCCl 351.9, C-H in CN(C)CC=O 366.9; ΔH 829.0 - 718.8 = 110.2 kJ/mol

CN(C)CC(=O)OCF + chlorine (ClCl) → hydrogen chloride (Cl) + CN(C)C(Cl)C(=O)OCF; broken H-C in CN(C)CC(=O)OCF 333.9, Cl-Cl in chlorine (ClCl) 242.0; formed H-Cl in hydrogen chloride (Cl) 431.1, C-Cl in CN(C)C(Cl)C(=O)OCF 272.9; ΔH 575.9 - 704.0 = -128.1 kJ/mol